Geometry (calculated, isolated molecules, Å, at the energy minimum):

34
C10H21N3
C -0.51 -0.44 -0.44
H 0.90 2.16 1.35
C 1.02 0.12 2.03
H -0.76 -1.04 2.28
H -1.26 -1.82 -1.88
H -0.41 -2.47 0.28
H 1.58 -1.64 4.33
C 0.20 0.91 -0.26
H -1.31 -0.53 -3.85
H 0.77 0.72 -3.26
H 0.74 2.78 -2.50
C -0.23 2.28 -2.42
C -0.55 2.05 -0.94
C 0.26 -1.19 1.87
C -0.61 -0.94 -1.88
C 0.35 1.23 1.23
H 2.04 -0.04 1.66
C 0.15 -1.54 0.40
N 0.83 -2.21 3.99
H 1.21 0.83 -0.69
H 0.38 -1.29 -2.20
H 0.51 -3.15 2.30
C -1.11 0.04 -2.94
N -0.16 1.10 -3.27
H 1.16 -1.72 0.02
H -0.04 -1.76 4.26
H -0.65 1.41 1.64
H -1.62 1.88 -0.82
H -0.34 2.99 -0.41
N 0.93 -2.27 2.57
H -1.54 -0.30 -0.06
H 1.09 0.40 3.08
H -2.05 0.49 -2.65
H -0.97 2.97 -2.83

Structure: NN[C@H]1CC[C@@H]2CCNCC[C@H]2C1

44
C16H24N2OS
H -0.38 -2.50 2.92
C 0.73 -0.66 3.26
H -1.19 -1.06 2.34
C -3.30 0.36 -2.88
H -3.18 -0.63 -4.79
C -2.68 0.02 -4.08
H 4.02 -0.22 3.52
H -0.59 -1.32 -1.98
C 0.50 1.75 -0.60
H -1.32 2.90 -0.49
C 0.93 -0.58 0.34
H -0.96 0.23 -0.18
H 0.67 -0.94 4.31
H 3.10 1.66 4.74
H 3.16 1.82 3.10
H -0.70 -3.43 0.01
C -0.59 -2.35 -0.04
H 0.21 1.74 -3.70
C 0.35 -1.81 1.03
C -1.42 0.52 -4.37
C -0.21 -1.54 2.42
C -1.38 1.70 -2.26
C -0.03 0.60 0.26
H -1.59 -1.90 0.05
H -3.13 1.46 -1.05
H 0.45 0.38 3.20
S 2.51 -0.14 1.14
H -4.28 -0.03 -2.65
H 0.50 -2.72 -1.92
H 1.15 1.34 -1.38
H 1.12 2.41 0.01
C -0.77 1.36 -3.47
H -0.93 0.27 -5.31
H 1.18 -2.51 1.12
C 0.09 -1.89 -1.35
N 3.05 -0.08 3.79
N 2.73 1.31 3.87
O 1.21 -1.06 -0.97
H 2.52 -1.82 2.88
C 2.20 -0.78 2.86
C -2.65 1.20 -1.98
C -0.63 2.54 -1.25
H -0.21 3.42 -1.75
H -0.26 0.96 1.26

Structure: NN[C@H]1CC[C@H]2CCO[C@]2(CCCc2ccccc2)S1

44
C16H24N2OS
H -4.22 0.17 -2.61
C -1.26 -0.49 -2.45
C -0.94 0.99 -0.37
H 3.97 1.24 1.26
H 1.08 -0.90 -0.06
C -2.12 0.58 -3.12
H -1.60 1.54 -3.16
C -1.59 -0.26 -0.98
H 0.73 0.35 -2.43
C 1.91 1.77 1.48
H -2.40 0.31 -4.13
H 1.90 -1.82 -2.19
H 0.49 -3.22 1.91
H 1.93 2.50 0.67
S -1.17 -1.76 -0.04
H -1.70 -1.46 -2.69
C 0.82 -1.78 -2.01
N 1.36 -2.96 1.47
H -2.48 1.84 0.88
H 1.82 -0.79 4.36
C 0.70 0.63 3.20
H -1.67 0.44 1.57
H 2.05 -3.18 -0.36
C 0.71 1.56 2.16
H 0.39 -2.70 -2.41
C 3.06 1.07 1.81
C 0.23 -0.57 -2.74
C 1.85 -0.07 3.55
H 1.56 -2.00 1.77
C 3.04 0.14 2.85
O -3.00 -0.11 -1.00
H -3.58 1.66 -1.89
C 0.61 -1.79 -0.50
C -0.56 2.27 1.78
C -1.51 1.36 1.00
H -0.22 0.45 3.75
C -3.33 0.64 -2.18
H -1.08 1.83 -1.06
N 1.15 -3.00 0.06
H -1.06 2.62 2.68
H 0.40 -0.68 -3.81
H 0.13 0.84 -0.30
H -0.32 3.15 1.18
H 3.93 -0.41 3.11

Structure: NN[C@H]1CC[C@@H]2CCO[C@@]2(CCCc2ccccc2)S1

27
C8H16N2O
C -1.22 -0.63 0.05
H 1.02 -1.10 1.56
H -0.64 0.79 -1.44
H 0.12 -1.57 -1.34
H 1.73 0.50 -0.93
H -0.27 -2.58 0.04
O -2.10 1.50 -0.17
C -0.06 -1.55 -0.26
N 2.61 0.91 0.95
C -2.57 -0.80 -0.65
H -3.19 -1.57 -0.20
H 2.05 -1.65 0.24
H 0.50 2.36 0.11
C -0.89 0.79 -0.36
C 1.18 -1.03 0.48
H -3.66 0.94 -1.41
H 3.89 0.19 -0.44
H -3.89 0.65 0.32
H 2.68 1.91 0.86
H -2.41 -1.05 -1.70
H 4.01 -0.49 1.04
H -1.38 -0.62 1.13
C 0.28 1.34 0.41
H 0.05 1.34 1.48
C -3.17 0.61 -0.49
C 1.48 0.43 0.15
N 3.87 0.39 0.56

Structure: NN[C@H]1CC[C@@H]2CCO[C@H]2C1